A distorted molecule: calculated positions (Å) and forces (meV/Å, ±9); atoms in the order of the SMILES, hydrogens last

C[S@](=O)[C@@H]1COC(=O)[C@H]1C#N:

Energy above the relaxed shape: 161 meV

atom x y z Fx Fy Fz
C1 0.603 -1.605 1.791 610 -379 2337
S2 1.136 0.066 1.421 4 8 96
O3 0.219 0.988 2.134 17 -18 -28
C4 0.590 0.122 -0.319 -8 -28 5
C5 1.017 1.464 -0.920 -10 -2 -22
O6 0.013 1.802 -1.885 9 9 2
C7 -1.129 1.116 -1.667 17 -5 22
O8 -2.114 1.244 -2.320 -14 4 -14
C9 -0.925 0.190 -0.461 -15 -22 -6
C10 -1.582 -1.097 -0.634 27 60 10
N11 -2.050 -2.147 -0.746 -22 -49 -7
H12 0.902 -1.801 2.931 -680 443 -2571
H13 -0.475 -1.686 1.668 23 -17 93
H14 1.125 -2.306 1.142 35 -21 72
H15 1.021 -0.722 -0.856 -2 4 -2
H16 1.971 1.414 -1.435 1 1 3
H17 1.042 2.243 -0.158 5 8 9
H18 -1.335 0.701 0.419 4 5 0